# Isomers, calculated (isolated molecules, 298.15 K, ±0.01 eV)

## C5H9ClN2O2

isomer: ΔH relative to the lowest isomer listed (eV)
- O=[N+]([O-])[C@H]1CCC[C@@H](Cl)N1: 0.000
- O=[N+]([O-])[C@H]1CCC[C@H](Cl)N1: 0.052

## C14H21BBrN3O4

- NC[C@H]1CCC[C@@](B(O)O)(C(N)=O)[C@H]1Oc1cc(Br)ccc1N: 0.000
- NC[C@H]1CCC[C@](B(O)O)(C(N)=O)[C@H]1Oc1cc(Br)ccc1N: 0.104
- NC[C@H]1CCC[C@](B(O)O)(C(N)=O)[C@@H]1Oc1cc(Br)ccc1N: 0.181
- NC[C@H]1CCC[C@@](B(O)O)(C(N)=O)[C@@H]1Oc1cc(Br)ccc1N: 0.289

## C11H13N

- C=C(/C=C/C)c1ccc(N)cc1: 0.000
- C=C(/C=C\C)c1ccc(N)cc1: 0.068